## Enthalpies of homolysis (computed, isolated molecules, 298.15 K, some bonds left out, ±1.9 kJ/mol)

### COC1CCCCCS1

bond  radicals formed        enthalpy of homolysis (kJ/mol)
C-O   C[O] + [CH]1CCCCCS1    334
C-O   [CH3] + [O]C1CCCCCS1   340
C-H   CO[C]1CCCCCS1 + [H]    382
C-H   COC1CCCC[CH]S1 + [H]   386
C-H   COC1CCC[CH]CS1 + [H]   400
C-H   COC1[CH]CCCCS1 + [H]   401
C-H   COC1CC[CH]CCS1 + [H]   401
C-H   [CH2]OC1CCCCCS1 + [H]  403
C-H   COC1C[CH]CCCS1 + [H]   406

### CC(=O)NCSCF

bond  radicals formed        enthalpy of homolysis (kJ/mol)
C-S   [CH2]NC(C)=O + FC[S]   285
C-S   CC(=O)NC[S] + [CH2]F   319
C-C   [CH3] + O=[C]NCSCF     373
C-H   CC(=O)N[CH]SCF + [H]   376
C-N   CC([NH])=O + [CH2]SCF  377
C-N   C[C]=O + [NH]CSCF      403
C-H   [CH2]C(=O)NCSCF + [H]  411
C-F   [CH2]SCNC(C)=O + [F]   439
N-H   CC(=O)[N]CSCF + [H]    450

### CC#CC=COC

bond  radicals formed      enthalpy of homolysis (kJ/mol)
C-O   CC#CC=C[O] + [CH3]   233
C-H   [CH2]C#CC=COC + [H]  365
C-H   [CH2]OC=CC#CC + [H]  412
C-H   CC#C[C]=COC + [H]    425
C-O   [CH]=CC#CC + C[O]    431
C-H   CC#CC=[C]OC + [H]    464
C-C   [CH3] + [C]#CC=COC   494
C-C   [C]#CC + [CH]=COC    581

### [SiH3]C=CP

bond  radicals formed       enthalpy of homolysis (kJ/mol)
P-H   [SiH3]C=C[PH] + [H]   319
C-P   [CH]=C[SiH3] + [PH2]  329
Si-H  [SiH2]C=CP + [H]      377
C-Si  [SiH3] + [CH]=CP      399
C-H   [SiH3]C=[C]P + [H]    422
C-H   [SiH3][C]=CP + [H]    423

### NCCN(C=O)CC=O

bond  radicals formed           enthalpy of homolysis (kJ/mol)
C-C   [CH2]N(C=O)CCN + [CH]=O   321
C-C   [CH2]N + [CH2]N(C=O)CC=O  331
C-H   NCCN([CH]C=O)C=O + [H]    348
C-N   NCC[N]C=O + [CH2]C=O      363
C-N   [NH2] + [CH2]CN(C=O)CC=O  369
C-H   NCCN(C=O)C[C]=O + [H]     376
C-H   N[CH]CN(C=O)CC=O + [H]    385
C-N   NCC[N]CC=O + [CH]=O       399
C-H   NCCN([C]=O)CC=O + [H]     402
C-H   NC[CH]N(C=O)CC=O + [H]    403
C-N   [CH2]CN + O=CC[N]C=O      406
N-H   [NH]CCN(C=O)CC=O + [H]    425

### OCOc1ncns1

bond  radicals formed       enthalpy of homolysis (kJ/mol)
C-O   [CH2]O + [O]c1ncns1   303
C-H   O[CH]Oc1ncns1 + [H]   411
C-O   [OH] + [CH2]Oc1ncns1  427
C-O   [O]CO + [c]1ncns1     443
O-H   [O]COc1ncns1 + [H]    453
C-H   OCOc1n[c]ns1 + [H]    472